Proton affinities (calculated, isolated molecules, 298.15 K, ±2 kJ/mol)

CCC12CCCCC1NCNC2:

ion formed             atom  proton affinity (kJ/mol)
CCC12CCCCC1[NH2+]CNC2  N     974
CCC12CCCCC1NC[NH2+]C2  N     966

C=COC(C)=O:

ion formed      atom  proton affinity (kJ/mol)
C=COC(C)=[OH+]  O     809

COc1cc(S)nc(S)n1:

ion formed             atom  proton affinity (kJ/mol)
COc1cc(S)[nH+]c(S)n1   N     915
COc1cc(S)nc(S)[nH+]1   N     910
COc1cc(S)nc([SH2+])n1  S     775
COc1cc([SH2+])nc(S)n1  S     766
C[OH+]c1cc(S)nc(S)n1   O     747

COCN(C)c1sc2ccncc2c1NO:

ion formed                   atom  proton affinity (kJ/mol)
COCN(C)c1sc2cc[nH+]cc2c1NO   N     990
COC[NH+](C)c1sc2ccncc2c1NO   N     928
COCN(C)c1sc2ccncc2c1[NH2+]O  N     920